Acidities (computed, gas phase, 298.15 K, from a machine-learned potential, ±2 kJ/mol):

COc1cc(O)on1:

| ion formed | atom | deprotonation enthalpy (kJ/mol) |
| --- | --- | --- |
| COc1cc([O-])on1 | O | 1378.4 |

CP(C)c1cc(S)no1:

| ion formed | atom | deprotonation enthalpy (kJ/mol) |
| --- | --- | --- |
| CP(C)c1cc([S-])no1 | S | 1392.7 |

CS(=O)(=O)c1ccno1:

| ion formed | atom | deprotonation enthalpy (kJ/mol) |
| --- | --- | --- |
| [CH2-]S(=O)(=O)c1ccno1 | C | 1476.8 |

CS(=O)c1ccon1:

| ion formed | atom | deprotonation enthalpy (kJ/mol) |
| --- | --- | --- |
| [CH2-]S(=O)c1ccon1 | C | 1533.9 |